Calculated positions (pm), relaxed positions (pm), forces (nN, ±0.014) and work on the way back, half of force times distance (zJ), distorted molecules. Atoms in the order of the SMILES, hydrogens last

C=C(C)CC(=O)NCN:

21
positions, relaxed positions, forces, work
C -170.2 -172.3 -31.7 -175.1 -193.3 -29.4 -4.701 -16.595 -14.802 169
C -94.9 -154.6 59.9 -85.0 -148.0 58.1 11.102 -0.435 12.581 42
C 23.4 -238.2 114.9 32.7 -229.6 102.4 1.649 11.537 -6.412 97
C -111.0 -34.0 118.8 -94.8 -10.2 117.2 0.116 18.661 6.802 218
C 16.8 85.2 66.8 10.7 87.0 66.2 -14.065 -20.615 -18.697 30
O 59.7 155.4 135.1 58.5 174.0 137.4 10.683 16.967 16.264 170
N 43.9 76.7 -78.5 45.6 73.2 -63.8 0.232 2.124 14.408 102
C 151.7 161.7 -100.4 140.9 164.8 -125.1 -6.545 0.746 -18.307 263
N 89.3 296.3 -144.2 95.5 300.5 -143.3 13.091 1.104 13.465 49
H -261.1 -140.5 -59.3 -260.1 -133.1 -58.7 -4.224 3.165 -1.308 9
H -151.3 -295.5 -79.0 -166.7 -292.2 -72.4 -1.129 5.635 1.064 22
H 33.0 -304.2 46.8 35.6 -326.1 52.3 0.191 -10.236 -5.398 97
H 31.9 -247.2 212.4 28.5 -246.5 210.1 0.018 -1.654 6.957 -9
H 126.2 -188.0 73.7 126.0 -176.9 82.2 -3.373 0.003 2.345 10
H -208.0 46.5 89.4 -192.3 33.8 95.2 3.809 -4.604 0.939 62
H -89.3 -1.1 232.0 -83.2 -12.9 225.4 -1.096 -2.872 -3.377 25
H -4.9 5.7 -118.7 0.7 1.7 -118.4 -0.745 -3.576 -3.539 5
H 169.7 116.1 -211.7 168.1 122.5 -221.5 2.056 1.904 3.517 -13
H 239.3 177.6 -50.5 229.5 167.7 -62.1 2.573 -0.311 3.338 -30
H 16.8 300.5 -198.3 11.2 303.0 -198.9 -8.499 -0.828 -5.292 24
H 80.0 337.7 -44.5 74.1 340.5 -52.9 -1.145 -0.122 -4.546 22

Sum of the work: 1364 zJ. Energy above the relaxed shape: 1433 zJ

CN(C)/N=C/C=C\Oc1ccccc1:

28
positions, relaxed positions, forces, work
C -432.5 -191.5 193.5 -434.1 -191.2 193.0 -6.478 1.611 -4.930 7
N -365.8 -104.6 102.5 -348.5 -109.3 109.3 6.421 -0.014 0.137 56
C -346.0 34.2 148.6 -340.1 29.4 149.4 -0.529 -9.490 10.790 26
N -239.1 -177.2 75.2 -233.1 -175.4 79.7 0.697 4.744 -0.571 5
C -129.9 -103.1 59.0 -125.7 -108.5 54.4 -0.176 -1.046 0.025 2
C -9.8 -174.1 16.0 -6.6 -181.0 15.6 1.668 -4.289 -1.059 18
C 111.9 -122.1 -19.3 111.1 -122.3 -9.2 -5.134 1.747 4.189 23
O 130.9 9.9 19.8 127.7 12.4 9.2 2.618 -0.383 -5.601 25
C 221.9 80.2 -76.1 219.4 76.0 -70.6 -7.719 -9.515 2.510 37
C 262.9 184.3 -25.0 276.4 192.0 -18.9 9.624 15.386 5.611 141
C 372.1 261.0 -94.9 367.1 263.5 -95.7 -6.500 -6.500 -0.335 8
C 406.5 220.2 -215.8 401.8 219.5 -223.2 1.094 -3.962 -6.342 22
C 341.3 99.3 -271.5 344.1 103.8 -273.7 11.960 9.895 -6.660 46
C 260.2 42.1 -201.0 252.1 31.5 -198.2 -13.301 -14.191 4.249 135
H -540.6 -144.0 187.3 -534.7 -150.1 192.2 2.715 -2.580 1.325 19
H -397.4 -205.3 289.5 -398.2 -195.8 296.5 1.559 0.337 3.487 13
H -425.8 -284.4 138.2 -435.6 -291.7 152.1 -1.081 -0.811 0.669 13
H -275.6 42.1 239.4 -271.0 43.6 233.5 -0.619 -0.409 -2.153 5
H -314.8 82.4 74.6 -307.1 91.5 66.3 3.554 7.493 -9.297 86
H -436.8 55.9 192.7 -439.4 62.2 178.9 -3.338 2.060 0.320 9
H -109.0 6.6 72.8 -119.9 -0.3 59.0 -1.657 -1.582 -0.140 15
H -15.3 -289.3 12.1 -13.0 -288.5 8.1 -0.283 3.203 -0.224 1
H 196.8 -179.5 -41.8 199.8 -176.8 -38.5 1.499 -0.981 -0.840 0
H 245.5 222.5 76.9 248.9 223.9 80.6 -0.691 -0.995 -1.019 -4
H 405.9 343.2 -54.6 411.4 353.5 -55.4 2.971 6.458 3.546 40
H 482.2 254.2 -288.0 472.8 275.3 -282.6 -0.273 1.179 1.697 18
H 369.3 54.4 -364.9 369.6 69.3 -372.9 0.390 0.743 -0.642 8
H 209.9 -51.3 -244.0 204.9 -56.8 -238.9 1.008 1.895 1.257 -5

Sum of the work: 771 zJ. Energy above the relaxed shape: 726 zJ

C=C(/C=C\Cl)C(C)(C)C:

22
positions, relaxed positions, forces, work
C -93.3 -179.1 -3.0 -92.1 -181.2 -3.7 1.889 -3.485 -0.909 5
C -3.9 -83.2 -13.1 -2.8 -82.0 -12.0 1.724 1.833 0.707 2
C 140.9 -112.8 -25.3 140.3 -112.3 -30.5 -0.908 5.201 -6.000 17
C 218.0 -199.3 29.6 215.8 -201.5 34.1 0.896 -3.670 3.739 11
Cl 160.9 -304.6 158.0 161.9 -305.1 161.1 0.391 -0.029 -0.224 0
C -38.9 65.2 -8.1 -39.4 65.7 -6.4 -0.244 0.118 2.509 2
C -8.0 129.7 -139.7 -7.3 132.2 -140.8 1.579 3.249 -0.836 5
C -186.9 86.7 26.9 -187.6 86.0 22.9 -0.644 1.184 -4.311 8
C 43.4 133.7 103.5 42.2 133.3 104.3 0.878 -1.377 0.033 0
H -60.3 -283.7 -15.8 -61.0 -284.5 -10.4 -0.510 1.046 0.485 1
H -195.1 -162.4 7.8 -197.5 -162.3 9.2 -2.529 0.530 0.254 3
H 198.2 -50.4 -105.7 194.4 -53.5 -103.8 -1.833 -1.604 2.371 8
H 321.6 -213.3 11.8 320.5 -214.1 11.9 0.866 0.070 -0.409 -1
H 102.2 130.6 -162.0 99.1 128.4 -164.0 -1.678 -0.486 0.062 3
H -33.9 240.3 -137.6 -36.3 237.3 -137.7 0.131 -1.952 0.127 3
H -64.7 84.8 -220.1 -61.9 83.9 -221.8 0.074 -0.266 -0.481 1
H -215.7 38.4 116.3 -216.0 40.5 117.8 -0.379 -0.645 1.652 1
H -246.6 41.2 -58.9 -250.3 43.8 -55.7 0.598 1.114 1.791 3
H -210.5 197.2 31.3 -209.1 192.8 29.0 0.424 -2.011 0.006 5
H 18.7 238.3 107.1 18.4 239.8 108.5 -0.005 0.883 -0.123 1
H 21.3 91.9 203.4 19.6 89.1 201.3 0.162 0.004 -0.807 1
H 151.8 121.6 83.5 149.3 123.2 86.7 -0.881 0.296 0.365 2

Sum of the work: 82 zJ. Energy above the relaxed shape: 83 zJ

CO[C@](O)(CC(C)(C)C)SC:

29
positions, relaxed positions, forces, work
C -163.1 59.0 -229.0 -159.4 59.3 -228.2 -0.867 3.226 0.455 -1
O -93.8 6.4 -123.8 -90.1 1.8 -118.8 2.303 -1.151 3.392 15
C -95.6 82.9 -1.2 -91.9 75.3 -0.4 3.751 -3.138 -1.189 18
O -53.8 212.1 -20.1 -55.4 209.2 -18.8 -1.961 1.239 -0.697 -1
C 2.3 20.4 97.2 4.6 11.0 98.2 2.171 -3.359 0.095 18
C 148.0 -21.8 61.1 148.7 -21.5 53.5 0.351 2.536 -5.390 21
C 210.7 95.7 -23.8 213.5 92.8 -24.3 4.851 -4.400 2.647 13
C 235.7 -44.0 178.9 228.7 -45.0 181.8 -5.675 -2.070 3.733 26
C 150.2 -147.2 -23.3 154.0 -149.6 -29.9 3.113 1.280 -5.664 23
S -258.1 81.2 63.7 -262.2 81.7 72.3 -2.940 0.658 1.561 13
C -310.9 -89.9 40.8 -316.2 -87.5 43.3 -2.249 0.317 2.174 9
H -265.2 81.5 -197.1 -262.9 82.1 -201.9 -0.274 0.323 -0.567 1
H -164.4 -13.4 -304.2 -157.3 -14.7 -307.6 -0.037 -1.668 -2.003 4
H -112.8 150.3 -265.0 -109.7 150.1 -262.5 -0.572 -0.259 -0.235 -1
H -135.2 250.8 -55.2 -132.3 257.4 -50.7 0.704 1.398 -0.203 5
H 16.8 81.9 182.2 7.8 79.2 183.2 -0.939 1.541 1.233 3
H -34.1 -75.2 131.8 -41.0 -81.6 134.0 -1.389 -0.248 0.540 6
H 322.6 63.3 -44.9 318.3 68.9 -43.4 -3.086 1.543 0.949 12
H 168.8 106.2 -117.5 163.9 108.8 -119.9 -1.941 0.599 -2.767 9
H 204.1 183.5 36.4 209.2 186.2 31.7 0.406 1.360 0.104 3
H 173.8 -122.8 242.6 183.7 -124.2 242.0 2.831 1.847 -1.376 13
H 332.8 -76.8 154.0 330.9 -74.7 158.0 1.446 -0.642 -0.294 -3
H 234.3 45.1 238.4 232.8 45.6 242.4 0.793 0.864 0.849 1
H 113.5 -233.7 24.9 110.2 -233.2 24.9 -1.625 -1.362 0.693 2
H 102.6 -123.2 -128.5 100.2 -138.3 -123.6 0.966 -1.526 3.575 19
H 260.5 -177.5 -48.3 257.8 -174.8 -52.0 -2.697 1.178 0.699 4
H -414.9 -94.6 92.9 -414.2 -96.9 89.5 2.948 0.025 -1.552 4
H -320.0 -113.0 -63.6 -323.7 -108.8 -63.0 -0.124 -0.295 -0.559 -1
H -242.5 -158.7 91.1 -248.1 -158.3 90.0 -0.257 0.187 -0.204 1

Sum of the work: 238 zJ. Energy above the relaxed shape: 242 zJ